Geometry of C/C=C(\C)Cl, C4H7Cl, calculated (gas phase, Å, at the energy minimum)

Rotational constants (GHz): 7.391, 2.429, 1.870

12
C/C=C(\C)Cl
H 0.9523 1.5161 1.5989
H 1.3347 -0.1246 1.0601
H 2.0178 1.2759 0.2229
Cl -0.4005 2.5554 -0.7438
C 1.1328 0.8890 0.7265
C -0.0416 0.9367 -0.1914
C -0.8118 -0.0630 -0.6190
H -1.6230 0.1859 -1.2910
H 0.1661 -1.6838 0.4270
C -0.6599 -1.5057 -0.2551
H -1.5718 -1.8751 0.2147
H -0.4951 -2.1067 -1.1498